# Conformers, computed (isolated molecules, atoms numbered as in the SMILES, hydrogens last, from a machine-learned potential, ±0.1 kcal/mol)

## O=C(O)[C@H](CCl)Nc1ccc(Cl)cc1

{"conformer": "1", "shape": "O1-C2-O3-H15 -2°; O1-C2-C4-C5 115°; C2-C4-C5-Cl6 -59°; C2-C4-N7-C8 180°; C4-N7-C8-C9 -154°", "relative_energy_kcal_per_mol": 0.00}
{"conformer": "2", "shape": "O1-C2-O3-H15 -178°; O1-C2-C4-C5 -76°; C2-C4-C5-Cl6 178°; C2-C4-N7-C8 -88°; C4-N7-C8-C9 -154°", "relative_energy_kcal_per_mol": 0.11}
{"conformer": "3", "shape": "O1-C2-O3-H15 -1°; O1-C2-C4-C5 113°; C2-C4-C5-Cl6 -64°; C2-C4-N7-C8 -64°; C4-N7-C8-C9 -26°", "relative_energy_kcal_per_mol": 0.18}
{"conformer": "4", "shape": "O1-C2-O3-H15 179°; O1-C2-C4-C5 -39°; C2-C4-C5-Cl6 -70°; C2-C4-N7-C8 -152°; C4-N7-C8-C9 -125°", "relative_energy_kcal_per_mol": 0.64}
{"conformer": "5", "shape": "O1-C2-O3-H15 0°; O1-C2-C4-C5 113°; C2-C4-C5-Cl6 173°; C2-C4-N7-C8 -114°; C4-N7-C8-C9 -41°; hydrogen bond N7-H···O1 2.20 Å", "relative_energy_kcal_per_mol": 1.22}

## CC(=O)Oc1ccnc([N+](=O)[O-])n1

{"conformer": "1", "shape": "C1-C2-O4-C5 179°; C2-O4-C5-C6 -40°; N8-C9-N10-O11 47°", "relative_energy_kcal_per_mol": 0.00}
{"conformer": "2", "shape": "C1-C2-O4-C5 38°; C2-O4-C5-C6 -159°; N8-C9-N10-O11 144°", "relative_energy_kcal_per_mol": 2.15}
{"conformer": "3", "shape": "C1-C2-O4-C5 40°; C2-O4-C5-C6 -164°; N8-C9-N10-O11 -166°", "relative_energy_kcal_per_mol": 2.79}

## O[C@H](c1cncnn1)[C@H]1CCSc2nccnc21

{"conformer": "1", "shape": "H19-O1-C2-C3 155°; O1-C2-C3-C4 -32°; O1-C2-C9-C10 167°; hydrogen bond O1-H···N17 1.97 Å", "relative_energy_kcal_per_mol": 0.00}
{"conformer": "2", "shape": "H19-O1-C2-C3 6°; O1-C2-C3-C4 173°; O1-C2-C9-C10 -67°; hydrogen bond O1-H···N8 1.95 Å", "relative_energy_kcal_per_mol": 0.86}
{"conformer": "3", "shape": "H19-O1-C2-C3 66°; O1-C2-C3-C4 9°; O1-C2-C9-C10 -71°; hydrogen bond O1-H···N17 2.10 Å", "relative_energy_kcal_per_mol": 0.94}
{"conformer": "4", "shape": "H19-O1-C2-C3 17°; O1-C2-C3-C4 160°; O1-C2-C9-C10 66°; hydrogen bond O1-H···N8 2.00 Å", "relative_energy_kcal_per_mol": 0.96}
{"conformer": "5", "shape": "H19-O1-C2-C3 -180°; O1-C2-C3-C4 70°; O1-C2-C9-C10 180°; hydrogen bond O1-H···N17 1.88 Å", "relative_energy_kcal_per_mol": 1.69}

## O[C@H](c1cncnn1)[C@@H]1CCSc2nccnc21

{"conformer": "1", "shape": "H19-O1-C2-C3 -166°; O1-C2-C3-C4 3°; O1-C2-C9-C10 63°; hydrogen bond O1-H···N17 2.18 Å", "relative_energy_kcal_per_mol": 0.00}
{"conformer": "2", "shape": "H19-O1-C2-C3 72°; O1-C2-C3-C4 36°; O1-C2-C9-C10 -158°; hydrogen bond O1-H···N17 2.01 Å", "relative_energy_kcal_per_mol": 0.10}
{"conformer": "3", "shape": "H19-O1-C2-C3 80°; O1-C2-C3-C4 -23°; O1-C2-C9-C10 -163°; hydrogen bond O1-H···N17 1.95 Å", "relative_energy_kcal_per_mol": 0.11}
{"conformer": "4", "shape": "H19-O1-C2-C3 96°; O1-C2-C3-C4 -36°; O1-C2-C9-C10 -163°; hydrogen bond O1-H···N17 1.93 Å", "relative_energy_kcal_per_mol": 1.23}

## NC(=O)CNC(=O)[C@H](CS)C(F)(F)F

{"conformer": "1", "shape": "H15-N1-C2-O3 -180°; N1-C2-C4-N5 178°; C2-C4-N5-C6 175°; C4-N5-C6-O7 4°; N5-C6-C8-C9 -156°", "relative_energy_kcal_per_mol": 0.00}
{"conformer": "2", "shape": "H15-N1-C2-O3 -1°; N1-C2-C4-N5 180°; C2-C4-N5-C6 176°; C4-N5-C6-O7 2°; N5-C6-C8-C9 -142°", "relative_energy_kcal_per_mol": 1.09}
{"conformer": "3", "shape": "H15-N1-C2-O3 -161°; N1-C2-C4-N5 -148°; C2-C4-N5-C6 79°; C4-N5-C6-O7 11°; N5-C6-C8-C9 -158°", "relative_energy_kcal_per_mol": 2.10}
{"conformer": "4", "shape": "H15-N1-C2-O3 4°; N1-C2-C4-N5 65°; C2-C4-N5-C6 -83°; C4-N5-C6-O7 2°; N5-C6-C8-C9 51°; hydrogen bond N1-H···O7 2.05 Å", "relative_energy_kcal_per_mol": 2.28}
{"conformer": "5", "shape": "H15-N1-C2-O3 -178°; N1-C2-C4-N5 180°; C2-C4-N5-C6 -178°; C4-N5-C6-O7 2°; N5-C6-C8-C9 178°", "relative_energy_kcal_per_mol": 2.41}

## CC(=O)CCc1cc(SCC(=O)c2nc[nH]n2)ccc1C(F)(F)F

{"conformer": "1", "shape": "C1-C2-C4-C5 -69°; C2-C4-C5-C6 -89°; C4-C5-C6-C7 -77°; C7-C8-S9-C10 106°; C8-S9-C10-C11 -67°; hydrogen bond N16-H···O3 1.81 Å", "relative_energy_kcal_per_mol": 0.00}
{"conformer": "2", "shape": "C1-C2-C4-C5 -179°; C2-C4-C5-C6 82°; C4-C5-C6-C7 -26°; C7-C8-S9-C10 -41°; C8-S9-C10-C11 88°", "relative_energy_kcal_per_mol": 4.11}
{"conformer": "3", "shape": "C1-C2-C4-C5 -177°; C2-C4-C5-C6 66°; C4-C5-C6-C7 46°; C7-C8-S9-C10 -80°; C8-S9-C10-C11 64°", "relative_energy_kcal_per_mol": 4.16}
{"conformer": "4", "shape": "C1-C2-C4-C5 94°; C2-C4-C5-C6 -179°; C4-C5-C6-C7 -82°; C7-C8-S9-C10 81°; C8-S9-C10-C11 65°", "relative_energy_kcal_per_mol": 6.08}
{"conformer": "5", "shape": "C1-C2-C4-C5 -164°; C2-C4-C5-C6 77°; C4-C5-C6-C7 -85°; C7-C8-S9-C10 4°; C8-S9-C10-C11 177°", "relative_energy_kcal_per_mol": 6.21}